## Geometry and vibrations (computed, isolated molecules, Å, at the energy minimum)

### C1C[C@@H]2CCN[C@@H]3[C@H](NC[C@H]4C[C@H]5CCS[C@@H]5N4)CSC[C@]23C1, C18H31N3S2

Harmonic vibrations (cm^-1): 12, 29, 43, 68, 90, 101, 122, 138, 160, 176, 189, 205, 218, 240, 247, 250, 303, 314, 334, 349, 371, 376, 389, 424, 434, 455, 462, 474, 498, 536, 576, 587, 595, 609, 648, 660, 691, 718, 731, 761, 785, 792, 802, 808, 823, 838, 853, 872, 878, 891, 909, 917, 925, 928, 947, 951, 967, 980, 986, 1004, 1008, 1027, 1038, 1052, 1069, 1080, 1090, 1095, 1100, 1115, 1131, 1135, 1146, 1154, 1161, 1166, 1175, 1185, 1186, 1204, 1207, 1209, 1222, 1234, 1253, 1264, 1268, 1269, 1277, 1279, 1284, 1292, 1298, 1310, 1321, 1324, 1332, 1333, 1337, 1343, 1347, 1362, 1367, 1378, 1386, 1391, 1397, 1404, 1407, 1414, 1422, 1469, 1472, 1487, 1491, 1491, 1494, 1494, 1499, 1504, 1505, 1508, 1515, 1523, 1546, 2953, 2967, 2977, 2995, 2999, 3010, 3017, 3021, 3029, 3033, 3038, 3039, 3046, 3047, 3058, 3065, 3069, 3074, 3080, 3090, 3091, 3095, 3097, 3102, 3105, 3111, 3117, 3125, 3414, 3540, 3544
Zero-point energy: 1271.8 kJ/mol
Entropy at 298.15 K (vibrations below 60 cm^-1 counted as 60): 620.2 J/(mol K)
Rotational constants (GHz): 0.442, 0.122, 0.110

54
C1C[C@@H]2CCN[C@@H]3[C@H](NC[C@H]4C[C@H]5CCS[C@@H]5N4)CSC[C@]23C1 C18H31N3S2
C -3.002 -4.006 0.658
H 3.786 3.849 -0.572
C -2.068 -2.961 1.316
H 2.328 -1.858 2.077
S 1.158 3.824 -2.466
N 0.068 2.484 -0.201
C 1.259 2.997 -0.844
C 1.663 3.355 1.414
H 0.198 1.613 3.108
C -2.232 -2.383 -0.962
H 2.444 2.594 1.484
S 1.132 -3.657 1.167
C 0.461 -0.979 1.461
H -1.407 -0.400 0.585
H 1.816 0.330 2.199
H -0.930 -2.665 -2.665
H -2.460 -4.488 -1.415
H -2.652 -2.120 1.700
H -2.425 -1.822 -3.039
H 0.997 4.872 0.075
H -0.423 -0.250 -2.940
H -3.986 -3.635 -1.286
C -0.098 -3.498 -0.147
H -0.527 -4.494 -0.259
C -2.984 -3.705 -0.863
C -1.186 -2.464 0.168
N -0.026 -0.547 -0.928
N 1.013 0.365 1.587
C 0.091 1.405 2.038
C 3.007 4.614 -0.577
H 0.834 -1.019 -1.171
H 0.420 -3.265 -1.077
H -0.059 -1.305 2.374
C -1.644 -1.932 -2.283
H 2.222 5.957 -2.107
H 2.185 -1.652 0.338
H -1.496 -3.375 2.144
H 1.713 4.001 2.289
C 1.756 4.082 0.084
C 1.633 -1.928 1.238
H -4.009 -3.941 1.066
C -0.572 -1.062 0.327
H 3.383 4.785 -2.736
C 0.273 2.699 1.259
H -2.928 -1.595 -0.642
H -0.934 1.062 1.894
H 2.024 2.217 -0.932
C 2.573 4.930 -2.026
H -2.648 -5.017 0.858
H -0.482 3.406 1.619
H -1.732 0.170 -1.851
H 3.407 5.508 -0.099
C -0.961 -0.580 -2.052
H 0.026 1.483 -0.387

### NC(=O)CO[SiH2]O, C2H7NO3Si

Harmonic vibrations (cm^-1): 55, 69, 159, 187, 215, 243, 331, 435, 493, 518, 616, 654, 694, 767, 795, 856, 901, 955, 984, 993, 1030, 1103, 1215, 1301, 1338, 1446, 1494, 1634, 1770, 2238, 2306, 3003, 3077, 3611, 3749, 3843
Zero-point energy: 269.6 kJ/mol
Entropy at 298.15 K (vibrations below 60 cm^-1 counted as 60): 383.0 J/(mol K)
Rotational constants (GHz): 4.561, 1.434, 1.154

14
NC(=O)CO[SiH2]O C2H7NO3Si
O -1.048 0.447 -0.881
Si 1.812 -0.074 -1.018
H 1.812 1.362 -0.671
H 3.170 -0.619 -1.097
H -2.281 -0.028 1.984
H -0.167 -1.065 1.808
H 0.503 0.558 1.615
O 1.093 -0.861 0.239
H 0.225 -0.113 -2.500
C 0.122 -0.314 1.071
O 1.151 -0.368 -2.472
N -2.231 0.283 1.034
H -3.058 0.636 0.588
C -1.104 0.156 0.301

### COC(=O)c1cc(-c2ccc(Cl)cc2)n[nH]1, C11H9ClN2O2

Harmonic vibrations (cm^-1): 10, 46, 63, 84, 100, 149, 151, 176, 233, 250, 285, 324, 368, 401, 411, 435, 513, 514, 566, 588, 640, 659, 706, 732, 751, 786, 818, 837, 839, 857, 963, 965, 988, 990, 1034, 1052, 1070, 1120, 1124, 1172, 1186, 1198, 1214, 1230, 1263, 1303, 1321, 1344, 1403, 1444, 1477, 1482, 1497, 1500, 1508, 1554, 1600, 1623, 1653, 1776, 3070, 3154, 3188, 3192, 3204, 3214, 3218, 3280, 3659
Zero-point energy: 487.6 kJ/mol
Entropy at 298.15 K (vibrations below 60 cm^-1 counted as 60): 501.8 J/(mol K)
Rotational constants (GHz): 1.841, 0.161, 0.148

25
COC(=O)c1cc(-c2ccc(Cl)cc2)n[nH]1 C11H9ClN2O2
O 2.385 3.406 0.916
H 1.363 -3.081 0.080
H -1.015 1.149 -0.160
N 1.723 -0.617 0.397
Cl -2.602 -5.570 -1.167
N 2.082 0.648 0.600
H 0.108 -5.160 -0.431
H 1.160 5.457 -0.145
C -0.035 0.771 0.062
H 0.710 5.311 1.563
H -2.180 -0.787 -0.626
C 0.426 -0.563 0.065
C -1.669 -1.739 -0.579
H -0.561 5.540 0.329
C 0.402 5.094 0.544
H -3.424 -2.856 -1.132
C 1.067 1.520 0.413
C -1.726 -4.120 -0.810
H 3.022 0.883 0.867
C -0.381 -4.198 -0.470
C -0.318 -1.791 -0.237
O 0.215 3.682 0.374
C 0.317 -3.034 -0.185
C 1.310 2.954 0.598
C -2.379 -2.897 -0.867

### N#Cc1ccc([C@@H]2C=C(c3ccccc3)C2)cc1, C17H13N

Harmonic vibrations (cm^-1): 24, 29, 31, 82, 115, 122, 148, 181, 250, 256, 318, 387, 399, 408, 408, 447, 500, 512, 538, 553, 570, 625, 649, 683, 700, 705, 745, 770, 804, 850, 852, 857, 860, 914, 926, 932, 973, 977, 988, 993, 1006, 1014, 1016, 1040, 1045, 1073, 1099, 1111, 1128, 1173, 1194, 1197, 1197, 1208, 1220, 1227, 1259, 1293, 1311, 1327, 1334, 1361, 1368, 1445, 1477, 1484, 1529, 1546, 1610, 1623, 1645, 1658, 1672, 2280, 3050, 3059, 3106, 3176, 3178, 3180, 3182, 3189, 3193, 3198, 3206, 3208, 3209
Zero-point energy: 648.2 kJ/mol
Entropy at 298.15 K (vibrations below 60 cm^-1 counted as 60): 509.3 J/(mol K)
Rotational constants (GHz): 1.342, 0.155, 0.150

31
N#Cc1ccc([C@@H]2C=C(c3ccccc3)C2)cc1 C17H13N
N 6.537 2.400 -0.925
C -4.161 0.147 2.229
H 4.414 0.915 -3.249
H 1.301 0.956 0.592
H -4.892 -1.196 3.739
C -1.272 -0.430 -0.100
C -2.271 -0.634 0.938
C -0.178 -1.344 -0.615
H -0.002 -0.438 -2.646
C -3.224 -2.026 2.674
C -2.283 -1.823 1.670
C 1.986 0.939 -0.246
C 1.562 0.402 -1.465
H 3.587 1.867 0.844
C 0.184 -0.177 -1.603
C -0.954 0.574 -0.940
H 0.614 -1.576 0.097
H -1.342 1.570 -1.103
C 3.732 0.917 -2.411
H -1.550 -2.588 1.451
C 2.448 0.401 -2.541
H -3.226 1.272 0.662
H -4.891 0.914 2.446
H 2.131 -0.007 -3.491
C -3.224 0.349 1.228
H -0.514 -2.263 -1.097
C 5.467 1.973 -1.042
H -3.222 -2.950 3.235
C 4.142 1.442 -1.187
C -4.162 -1.041 2.957
C 3.263 1.453 -0.100

### COc1csc(OC(C)=O)n1, C6H7NO3S

Harmonic vibrations (cm^-1): 33, 61, 64, 95, 97, 181, 221, 266, 296, 322, 394, 464, 544, 566, 587, 611, 665, 714, 717, 809, 876, 889, 981, 1029, 1070, 1071, 1185, 1188, 1216, 1224, 1254, 1372, 1410, 1472, 1480, 1486, 1498, 1510, 1530, 1600, 1847, 3053, 3070, 3131, 3146, 3169, 3187, 3277
Zero-point energy: 340.5 kJ/mol
Entropy at 298.15 K (vibrations below 60 cm^-1 counted as 60): 447.0 J/(mol K)
Rotational constants (GHz): 1.687, 0.640, 0.510

18
COc1csc(OC(C)=O)n1 C6H7NO3S
H 2.884 2.691 -1.797
H 1.193 2.455 -1.280
O -2.434 -0.088 -0.009
C 0.053 -0.932 0.170
O 2.300 0.772 -1.788
C -2.804 -0.484 2.342
H -3.827 -0.179 2.160
C -2.048 -0.468 1.053
C 2.209 2.074 -1.213
O -0.779 -0.978 1.251
H -2.328 0.201 3.042
H 1.921 -1.856 -2.587
N 0.727 0.123 -0.155
H -2.772 -1.479 2.778
C 1.403 -1.429 -1.749
H 2.517 2.059 -0.170
S 0.290 -2.322 -0.797
C 1.496 -0.160 -1.251